Computed bond strengths (gas phase, 298.15 K, ±1.8 kJ/mol)

O=C(O)N1CCN=N1

bond: radicals formed | bond dissociation enthalpy (kJ/mol)
C-H: O=C(O)N1C[CH]N=N1 + [H] | 340
C-N: O=[C]O + C1CN=N[N]1 | 366
C-H: O=C(O)N1[CH]CN=N1 + [H] | 388
C-O: O=[C]N1CCN=N1 + [OH] | 454
O-H: [O]C(=O)N1CCN=N1 + [H] | 466

O[SiH2]OCS

C-S: [CH2]O[SiH2]O + [SH] | 308
S-H: O[SiH2]OC[S] + [H] | 365
C-O: [O][SiH2]O + [CH2]S | 381
C-H: O[SiH2]O[CH]S + [H] | 396
Si-H: O[SiH]OCS + [H] | 398
O-H: [O][SiH2]OCS + [H] | 488
O-Si: O[SiH2] + [O]CS | 506
O-Si: [OH] + [SiH2]OCS | 560